Reaction enthalpies from bond strengths, calculated (isolated molecules, 298.15 K, bond dissociation enthalpies in kJ/mol, from a machine-learned potential, ±1.9 kJ/mol):

N=C(N)CCCO + C -> CN + N=CCCCO: ΔH 87.0 kJ/mol
  broken: N-C in N=C(N)CCCO 405.8, C-H in C 438.0
  formed: N-C in CN 352.4, C-H in N=CCCCO 404.4